Electron affinities of radicals, calculated (gas phase, 298.15 K, ±2 kJ/mol)

radical: anion, electron affinity (kJ/mol)
C=CC=C(C(=O)[C](F)F)c1ccco1: C=CC=C(C(=O)[C-](F)F)c1ccco1, 209.8